Geometry of CC(=O)Nc1cc[nH]n1, C5H7N3O (computed, isolated molecules, Å, at the energy minimum)

Rotational constants (GHz): 5.043, 0.998, 0.838

16
C5H7N3O
C 0.127 -1.053 1.272
C -0.666 0.693 -2.653
O -0.346 -1.982 0.648
H -0.113 2.738 -2.702
N 0.307 0.190 0.735
C 0.543 -1.184 2.716
H 1.137 -0.345 3.071
H 1.109 -2.105 2.827
H 0.705 0.916 1.303
C -0.019 0.564 -0.566
H -0.853 -1.236 -1.585
H -0.354 -1.266 3.327
C -0.574 -0.202 -1.611
N 0.215 1.822 -0.920
N -0.192 1.873 -2.204
H -1.026 0.576 -3.659